Bond strengths (calculated, gas phase, 298.15 K, ±2 kJ/mol)

**C=Cc1nccs1**

bond: radicals formed; bond dissociation enthalpy (kJ/mol)
- C-H: C=Cc1nc[c]s1 + [H]; 495.4
- C-C: [CH]=C + [c]1nccs1; 489.5
- C-H: C=Cc1n[c]cs1 + [H]; 479.2
- C-H: [CH]=Cc1nccs1 + [H]; 466.7
- C-H: C=[C]c1nccs1 + [H]; 437.7

**CC(=O)Nc1csc(-c2ccccc2)n1**

- C-C: CC(=O)Nc1cs[c]n1 + [c]1ccccc1; 503.9
- C-H: CC(=O)Nc1[c]sc(-c2ccccc2)n1 + [H]; 500.9
- C-N: CC([NH])=O + [c]1csc(-c2ccccc2)n1; 482.4
- C-H: CC(=O)Nc1csc(-c2cc[c]cc2)n1 + [H]; 473.0
- C-H: CC(=O)Nc1csc(-c2c[c]ccc2)n1 + [H]; 471.6
- C-H: CC(=O)Nc1csc(-c2[c]cccc2)n1 + [H]; 470.8
- C-H: [CH2]C(=O)Nc1csc(-c2ccccc2)n1 + [H]; 409.0
- N-H: CC(=O)[N]c1csc(-c2ccccc2)n1 + [H]; 407.4
- C-C: [CH3] + O=[C]Nc1csc(-c2ccccc2)n1; 373.9
- C-N: C[C]=O + [NH]c1csc(-c2ccccc2)n1; 347.5

**CC(=O)Nc1csc(Br)n1**

- C-H: CC(=O)Nc1[c]sc(Br)n1 + [H]; 499.7
- C-N: CC([NH])=O + Brc1n[c]cs1; 483.5
- N-H: CC(=O)[N]c1csc(Br)n1 + [H]; 412.0
- C-H: [CH2]C(=O)Nc1csc(Br)n1 + [H]; 409.5
- C-C: [CH3] + O=[C]Nc1csc(Br)n1; 375.8
- C-N: C[C]=O + [NH]c1csc(Br)n1; 348.0
- C-Br: CC(=O)Nc1cs[c]n1 + [Br]; 331.1